Vibrations, computed (isolated molecules, harmonic)

**CC#CCOC(C)=N, C6H9NO**

Vibrational wavenumbers, cm⁻¹: 10, 51, 77, 114, 157, 205, 234, 306, 365, 388, 516, 572, 597, 784, 857, 950, 987, 1019, 1056, 1061, 1073, 1078, 1123, 1186, 1264, 1367, 1403, 1420, 1446, 1482, 1492, 1493, 1494, 1503, 1712, 2328, 3051, 3059, 3066, 3107, 3126, 3127, 3135, 3158, 3534
Zero-point energy: 368 kJ/mol
Entropy at 298.15 K (vibrations below 60 cm^-1 counted as 60): 409.3 J/(mol K)
Rotational constants (GHz): 6.800, 0.773, 0.703

**CC(=N)OCB(O)O, C3H8BNO3**

Vibrational wavenumbers, cm⁻¹: 64, 82, 120, 174, 240, 265, 323, 437, 445, 554, 586, 627, 684, 786, 843, 854, 864, 923, 991, 1040, 1072, 1076, 1144, 1179, 1290, 1325, 1398, 1432, 1437, 1471, 1482, 1484, 1495, 1693, 3044, 3062, 3137, 3139, 3160, 3526, 3545, 3851
Zero-point energy: 337 kJ/mol
Entropy at 298.15 K (vibrations below 60 cm^-1 counted as 60): 384.5 J/(mol K)
Rotational constants (GHz): 4.472, 1.190, 1.026

**CC(=N)OCBr, C3H6BrNO**

Vibrational wavenumbers, cm⁻¹: 58, 122, 161, 168, 257, 428, 565, 577, 733, 861, 931, 940, 999, 1074, 1088, 1120, 1238, 1304, 1384, 1433, 1482, 1493, 1510, 1717, 3061, 3110, 3137, 3161, 3186, 3537
Zero-point energy: 244 kJ/mol
Entropy at 298.15 K (vibrations below 60 cm^-1 counted as 60): 362.2 J/(mol K)
Rotational constants (GHz): 8.058, 0.883, 0.804